# Bond strengths (calculated, isolated molecules, 298.15 K, ±0.02 eV)

## C=CC(C=O)B(O)O

bond: radicals formed; bond dissociation enthalpy (eV)
- C-C: [CH]=C + O=C[CH]B(O)O; 3.824
- C-C: C=C[CH]B(O)O + [CH]=O; 2.913
- C-B: C=C[CH]C=O + O[B]O; 3.697
- B-O: C=CC([B]O)C=O + [OH]; 6.518
- C-H: [CH]=CC(C=O)B(O)O + [H]; 4.824
- C-H: C=[C]C(C=O)B(O)O + [H]; 4.684
- C-H: C=C[C](C=O)B(O)O + [H]; 3.321
- C-H: C=CC([C]=O)B(O)O + [H]; 3.906
- O-H: C=CC(C=O)B([O])O + [H]; 5.002

## O=C(CC(F)(F)F)Nc1cccc(F)c1

- C-C: O=[C]Nc1cccc(F)c1 + [CH2]C(F)(F)F; 3.800
- C-C: [CH2]C(=O)Nc1cccc(F)c1 + F[C](F)F; 4.083
- C-F: O=C(C[C](F)F)Nc1cccc(F)c1 + [F]; 5.477
- C-N: O=[C]CC(F)(F)F + [NH]c1cccc(F)c1; 3.688
- C-N: [NH]C(=O)CC(F)(F)F + Fc1c[c]ccc1; 4.836
- C-F: O=C(CC(F)(F)F)Nc1c[c]ccc1 + [F]; 5.486
- C-H: O=C([CH]C(F)(F)F)Nc1cccc(F)c1 + [H]; 4.329
- N-H: O=C(CC(F)(F)F)[N]c1cccc(F)c1 + [H]; 4.225
- C-H: O=C(CC(F)(F)F)Nc1[c]ccc(F)c1 + [H]; 4.955
- C-H: O=C(CC(F)(F)F)Nc1c[c]cc(F)c1 + [H]; 4.916
- C-H: O=C(CC(F)(F)F)Nc1cc[c]c(F)c1 + [H]; 5.033
- C-H: O=C(CC(F)(F)F)Nc1[c]c(F)ccc1 + [H]; 5.019

## CSC1CC1C(C)(C)C

- C-S: [CH3] + CC(C)(C)C1CC1[S]; 3.040
- C-S: C[S] + CC(C)(C)C1[CH]C1; 3.574
- C-C: CSC1[CH]C1 + C[C](C)C; 4.139
- C-C: CSC1CC1[C](C)C + [CH3]; 3.682
- C-H: [CH2]SC1CC1C(C)(C)C + [H]; 4.075
- C-H: CS[C]1CC1C(C)(C)C + [H]; 4.294
- C-H: CSC1[CH]C1C(C)(C)C + [H]; 4.705
- C-H: CSC1C[C]1C(C)(C)C + [H]; 4.580
- C-H: [CH2]C(C)(C)C1CC1SC + [H]; 4.427

## CN=C(CC1CO1)C1CCC1

- C-N: [CH3] + [N]=C(CC1CO1)C1CCC1; 3.094
- C-C: CN=[C]C1CCC1 + [CH2]C1CO1; 3.625
- C-C: [CH2]C(=NC)C1CCC1 + [CH]1CO1; 3.728
- C-C: CN=[C]CC1CO1 + [CH]1CCC1; 3.794
- C-H: [CH2]N=C(CC1CO1)C1CCC1 + [H]; 3.784
- C-H: CN=C([CH]C1CO1)C1CCC1 + [H]; 3.800
- C-H: CN=C(C[C]1CO1)C1CCC1 + [H]; 4.411
- C-H: CN=C(CC1[CH]O1)C1CCC1 + [H]; 4.510
- C-H: CN=C(CC1CO1)[C]1CCC1 + [H]; 3.764
- C-H: CN=C(CC1CO1)C1[CH]CC1 + [H]; 4.345
- C-H: CN=C(CC1CO1)C1C[CH]C1 + [H]; 4.358

## [C-]#[N+]CBr

- C-Br: [C-]#[N+][CH2] + [Br]; 2.583
- C-H: [C-]#[N+][CH]Br + [H]; 4.016